# Conformers (calculated, isolated molecules, atoms numbered as in the SMILES, hydrogens last, ±0.1 kcal/mol)

## C=CCC1C=C1

conformer  shape                               ΔE (kcal/mol)
1          C1-C2-C3-C4 118°; C2-C3-C4-C5 88°   0.00
2          C1-C2-C3-C4 120°; C2-C3-C4-C5 -84°  0.15
3          C1-C2-C3-C4 120°; C2-C3-C4-C5 28°   0.51

## C=CC[C@@H]1C=C1C(=O)O

conformer  shape                                                                       ΔE (kcal/mol)
1          C1-C2-C3-C4 121°; C2-C3-C4-C5 146°; C5-C6-C7-O8 -166°; C6-C7-O9-H17 -179°   0.00
2          C1-C2-C3-C4 -11°; C2-C3-C4-C5 147°; C5-C6-C7-O8 159°; C6-C7-O9-H17 179°     0.27
3          C1-C2-C3-C4 120°; C2-C3-C4-C5 148°; C5-C6-C7-O8 8°; C6-C7-O9-H17 180°       0.28
4          C1-C2-C3-C4 -118°; C2-C3-C4-C5 -87°; C5-C6-C7-O8 -177°; C6-C7-O9-H17 -180°  0.43
5          C1-C2-C3-C4 119°; C2-C3-C4-C5 -85°; C5-C6-C7-O8 -177°; C6-C7-O9-H17 180°    0.47